Interaction energies, calculated (isolated molecules, molecules kept rigid in the shapes that they have in contact, zero with the same shapes far apart, from a machine-learned potential, ±0.004 eV):

C1CO1 (ethylene oxide) and Fc1ccccc1 (fluorobenzene), O···C:

distance (Å): interaction energy (eV)
- 2.94: -0.059
- 3.14: -0.146
- 3.34: -0.165
- 3.54: -0.154
- 3.74: -0.134
- 4.04: -0.101
- 4.34: -0.075
- 4.84: -0.046
- 5.34: -0.029
- 6.34: -0.013
- 7.34: -0.007
- 9.34: -0.003

N#CCC=O and O=c1cccc[nH]1 (2-pyridone), N···H:

- 1.69: -0.275
- 1.89: -0.491
- 2.09: -0.540
- 2.29: -0.513
- 2.49: -0.457
- 2.79: -0.366
- 3.09: -0.286
- 3.59: -0.190
- 4.09: -0.130
- 5.09: -0.067
- 6.09: -0.038
- 8.09: -0.016

O=C=CCO and OC=O, O···H:

- 1.33: -0.099
- 1.53: -0.426
- 1.73: -0.495
- 1.93: -0.462
- 2.13: -0.395
- 2.43: -0.293
- 2.73: -0.212
- 3.23: -0.124
- 3.73: -0.076
- 4.73: -0.033
- 5.73: -0.016
- 7.73: -0.006